# Geometry (calculated, gas phase, Å, at the energy minimum)

## N#C[C@H](N)C(=O)NCN, C4H8N4O

17
C4H8N4O
C -1.409 -2.115 -1.159
H 1.269 -0.128 0.628
H -0.515 2.852 -0.006
N 0.407 0.391 0.633
H 0.034 -0.892 -2.027
H 1.033 1.639 2.145
N -2.290 -2.859 -1.234
C 0.239 1.621 1.403
H 0.682 -2.567 0.264
H -0.717 1.557 1.917
H 1.115 2.941 0.124
N 0.951 -1.976 -0.512
C -0.561 -0.016 -0.206
O -1.624 0.554 -0.364
N 0.256 2.845 0.647
C -0.211 -1.267 -1.032
H 1.340 -2.580 -1.222

Rotational constants (GHz): 3.530, 0.920, 0.784

## CO[C@H]1O[C@H]1C(C)C, C6H12O2

20
C6H12O2
H 2.009 -0.880 1.735
H -2.613 0.193 -2.083
H 1.802 -0.317 -0.792
H -2.434 -1.544 -2.436
H -0.069 -1.420 -2.088
H -3.483 -1.012 -1.103
C 0.565 0.470 0.845
H 1.202 2.156 2.040
H 0.352 -1.498 1.732
H -0.497 0.688 0.953
C -2.565 -0.804 -1.643
C 0.960 -0.602 1.855
H 0.828 -0.235 2.872
H 2.433 1.561 0.927
C -0.286 -0.703 -1.300
O 0.089 0.629 -1.620
O -1.505 -0.883 -0.702
C 0.775 -0.057 -0.546
C 1.364 1.752 1.041
H 1.073 2.506 0.313

Rotational constants (GHz): 3.733, 1.257, 1.105

## CO[C@H]1O[C@@H]1C(C)C, C6H12O2

20
C6H12O2
H -1.702 -1.089 2.586
C -2.029 -1.582 -0.109
O 0.015 0.348 -1.470
H 2.084 1.903 -2.418
O 2.125 0.970 -0.568
C -1.134 -0.552 0.569
H 2.174 2.997 -1.015
C 0.767 0.918 -0.407
C 0.130 -0.371 -0.220
H -0.250 -1.903 2.010
H -0.176 -0.207 2.489
C -0.795 -0.957 1.998
H 3.590 2.027 -1.479
H -1.539 -2.557 -0.131
C 2.507 2.039 -1.423
H -2.250 -1.288 -1.134
H -2.970 -1.692 0.430
H 0.781 -1.239 -0.290
H 0.326 1.825 0.002
H -1.653 0.410 0.580

Rotational constants (GHz): 4.951, 1.047, 0.921

## C#C/C=C/CC(=O)O, C6H6O2

14
C6H6O2
H -1.712 -0.483 -0.352
C -1.471 1.549 0.222
C -1.156 0.085 0.393
H -2.924 2.701 0.016
C 3.391 -1.730 -0.566
H 0.958 0.398 0.951
C 0.307 -0.200 0.327
H 4.425 -1.964 -0.612
C 0.825 -1.152 -0.457
C 2.217 -1.452 -0.507
H 0.177 -1.741 -1.094
H -1.563 -0.203 1.367
O -0.673 2.446 0.210
O -2.799 1.748 0.101

Rotational constants (GHz): 7.651, 0.797, 0.742

## C#C/C=C\CC(=O)O, C6H6O2

14
C6H6O2
H 1.070 1.079 -2.422
O 0.896 1.299 2.237
H -0.520 -0.831 0.365
C 0.079 0.470 1.939
H -0.379 -2.938 -2.786
O -0.467 -0.373 2.839
C -0.116 -1.960 -2.470
C -0.491 0.239 0.565
C 0.251 0.981 -0.495
H 0.567 1.987 -0.259
C 0.181 -0.845 -2.110
H -1.534 0.569 0.606
C 0.538 0.473 -1.701
H -0.073 -0.152 3.692

Rotational constants (GHz): 4.588, 1.034, 0.883

## CC(=O)/C=C/ON=O, C4H5NO3

13
C4H5NO3
C 0.031 -0.341 -0.145
H -1.181 0.383 -2.551
N 2.503 -0.877 2.414
O 3.184 -1.751 2.739
H -0.056 -1.257 -0.712
C 0.885 -0.244 0.875
H -2.315 1.549 -1.823
H -2.424 -0.192 -1.453
O -0.737 1.879 0.111
C -1.748 0.640 -1.655
C -0.806 0.829 -0.496
H 0.988 0.663 1.458
O 1.676 -1.283 1.239

Rotational constants (GHz): 8.818, 0.767, 0.709